Conformers (calculated, gas phase, atoms numbered as in the SMILES, hydrogens last, ±0.4 kJ/mol)

NC[C@H]1C[C@H]2CCCO[C@H]2OC[C@@H](NO)[C@@]1([N+](=O)[O-])S(N)(=O)=O

conformer	shape	energy above the lowest (kJ/mol)
1	H24-N1-C2-C3 -47°; N1-C2-C3-C4 174°; C12-C13-N14-O15 -61°; C13-N14-O15-H43 -139°; C13-C16-N17-O18 -92°; C4 on C5 equatorial; O11 on C10 axial; hydrogen bond N1-H···O22 2.23 Å	0.00
2	H24-N1-C2-C3 -59°; N1-C2-C3-C4 65°; C12-C13-N14-O15 -102°; C13-N14-O15-H43 -95°; C13-C16-N17-O18 -100°; C4 on C5 equatorial; O11 on C10 axial; hydrogen bond N14-H···O11 2.19 Å; hydrogen bond O15-H···O23 2.15 Å	2.10
3	H24-N1-C2-C3 -72°; N1-C2-C3-C4 -52°; C12-C13-N14-O15 -61°; C13-N14-O15-H43 -139°; C13-C16-N17-O18 72°; C4 on C5 equatorial; O11 on C10 axial; hydrogen bond N1-H···O22 2.19 Å	7.66
4	H24-N1-C2-C3 -165°; N1-C2-C3-C4 73°; C12-C13-N14-O15 -71°; C13-N14-O15-H43 -119°; C13-C16-N17-O18 115°; C4 on C5 equatorial; O11 on C10 axial	9.65
5	H24-N1-C2-C3 -143°; N1-C2-C3-C4 175°; C12-C13-N14-O15 -65°; C13-N14-O15-H43 -126°; C13-C16-N17-O18 93°; C4 on C5 equatorial; O11 on C10 axial; hydrogen bond N1-H···O23 2.18 Å; hydrogen bond N14-H···O11 2.28 Å	10.98

O=COB(O)n1nncc1SCCSc1ccccn1

conformer	shape	energy above the lowest (kJ/mol)
1	O1-C2-O3-B4 177°; C2-O3-B4-O5 11°; O3-B4-O5-H22 176°; O3-B4-N6-N7 -169°; C9-C10-S11-C12 -111°; hydrogen bond O5-H···N7 2.17 Å	0.00
2	O1-C2-O3-B4 127°; C2-O3-B4-O5 167°; O3-B4-O5-H22 -179°; O3-B4-N6-N7 9°; C9-C10-S11-C12 -104°	1.04
3	O1-C2-O3-B4 -178°; C2-O3-B4-O5 5°; O3-B4-O5-H22 -180°; O3-B4-N6-N7 179°; C9-C10-S11-C12 -89°; hydrogen bond O5-H···N7 2.17 Å	8.20
4	O1-C2-O3-B4 163°; C2-O3-B4-O5 -4°; O3-B4-O5-H22 -177°; O3-B4-N6-N7 172°; C9-C10-S11-C12 -91°; hydrogen bond O5-H···N7 2.18 Å	19.22
5	O1-C2-O3-B4 30°; C2-O3-B4-O5 -155°; O3-B4-O5-H22 11°; O3-B4-N6-N7 33°; C9-C10-S11-C12 -73°	21.89

C=C/C=C(\C(=O)S(C)(=O)=O)c1ccco1

conformer	shape	energy above the lowest (kJ/mol)
1	C1-C2-C3-C4 -179°; C3-C4-C5-O6 -42°; C4-C5-S7-C8 -152°; C3-C4-C11-C12 162°	0.00
2	C1-C2-C3-C4 177°; C3-C4-C5-O6 -93°; C4-C5-S7-C8 -179°; C3-C4-C11-C12 -177°	3.64
3	C1-C2-C3-C4 -179°; C3-C4-C5-O6 73°; C4-C5-S7-C8 -164°; C3-C4-C11-C12 20°	7.15
4	C1-C2-C3-C4 -179°; C3-C4-C5-O6 -33°; C4-C5-S7-C8 -143°; C3-C4-C11-C12 -29°	7.62
5	C1-C2-C3-C4 44°; C3-C4-C5-O6 -116°; C4-C5-S7-C8 -158°; C3-C4-C11-C12 -172°	14.23